**Bonds broken and formed, computed (gas phase, 298.15 K, bond dissociation enthalpies in kJ/mol, ±2 kJ/mol)**

O=c1cc(-c2ccc([N+](=O)[O-])cc2)cc[nH]1 + OO (hydrogen peroxide) → O=c1cc(O)cc[nH]1 + O=[N+]([O-])c1ccc(O)cc1
Broken: C-C in O=c1cc(-c2ccc([N+](=O)[O-])cc2)cc[nH]1 488.3, O-O in OO (hydrogen peroxide) 209.5
Formed: C-O in O=c1cc(O)cc[nH]1 471.9, C-O in O=[N+]([O-])c1ccc(O)cc1 472.2
ΔH = 697.8 - 944.1 = -246.3 kJ/mol

N#Cc1cccc2cc(C(N)=O)[nH]c12 + F (hydrogen fluoride) → NF + N#Cc1cccc2cc(C=O)[nH]c12
Broken: N-C in N#Cc1cccc2cc(C(N)=O)[nH]c12 421.4, F-H in F (hydrogen fluoride) 570.3
Formed: N-F in NF 291.8, C-H in N#Cc1cccc2cc(C=O)[nH]c12 387.7
ΔH = 991.7 - 679.5 = 312.2 kJ/mol

O=C(O)CCC(O)C(=O)O + BrBr (bromine) → O=C(O)Br + O=C(O)CCC(O)Br
Broken: C-C in O=C(O)CCC(O)C(=O)O 363.8, Br-Br in BrBr (bromine) 192.5
Formed: C-Br in O=C(O)Br 287.7, C-Br in O=C(O)CCC(O)Br 284.2
ΔH = 556.3 - 571.9 = -15.6 kJ/mol

O=C(O)C1CCNC1 + BrBr (bromine) → Br (hydrogen bromide) + O=C(O)C1CCN(Br)C1
Broken: H-N in O=C(O)C1CCNC1 387.8, Br-Br in BrBr (bromine) 192.5
Formed: H-Br in Br (hydrogen bromide) 364.7, N-Br in O=C(O)C1CCN(Br)C1 188.5
ΔH = 580.3 - 553.2 = 27.1 kJ/mol

Nc1ccc(CC(=O)CCO)cc1 + [H][H] (hydrogen) → CC(=O)CCO + Nc1ccccc1 (aniline)
Broken: C-C in Nc1ccc(CC(=O)CCO)cc1 410.9, H-H in [H][H] (hydrogen) 435.4
Formed: C-H in CC(=O)CCO 403.2, C-H in Nc1ccccc1 (aniline) 475.5
ΔH = 846.3 - 878.7 = -32.4 kJ/mol

CC(C)CC(N=O)S(C)(=O)=O + C (methane) → CC(N=O)S(C)(=O)=O + CC(C)C (isobutane)
Broken: C-C in CC(C)CC(N=O)S(C)(=O)=O 261.6, C-H in C (methane) 438.0
Formed: C-C in CC(N=O)S(C)(=O)=O 266.4, C-H in CC(C)C (isobutane) 425.8
ΔH = 699.6 - 692.2 = 7.4 kJ/mol